Deprotonation enthalpies (computed, isolated molecules, 298.15 K, from a machine-learned potential, ±2 kJ/mol)

**C=CCC(=O)COO**

ion formed        atom  deprotonation enthalpy (kJ/mol)
C=C[CH-]C(=O)COO  C     1420
C=CCC(=O)CO[O-]   O     1493

**NC(=O)C1CCN(C=O)CC1**

ion formed               atom  deprotonation enthalpy (kJ/mol)
[NH-]C(=O)C1CCN(C=O)CC1  N     1473
NC(=O)[C-]1CCN(C=O)CC1   C     1527

**C=Cc1c(OP(C)C)c([N+](=O)[O-])cc(C(F)(F)F)c1N(O)C#N**

ion formed                                             atom  deprotonation enthalpy (kJ/mol)
C=Cc1c(OP(C)C)c([N+](=O)[O-])cc(C(F)(F)F)c1N([O-])C#N  O     1384

**CCC=NCC=O**

ion formed     atom  deprotonation enthalpy (kJ/mol)
CCC=N[CH-]C=O  C     1468

**C=COC(=O)CF**

ion formed       atom  deprotonation enthalpy (kJ/mol)
C=COC(=O)[CH-]F  C     1507

**CSc1cnoc1NC(=O)c1cc(C)cc2nncnc12**

ion formed                           atom  deprotonation enthalpy (kJ/mol)
CSc1cnoc1[N-]C(=O)c1cc(C)cc2nncnc12  N     1393

**CP(C)C(O)COP(=O)(O)O**

ion formed               atom  deprotonation enthalpy (kJ/mol)
CP(C)C(O)COP(=O)([O-])O  O     1343

**C#CCCCSC**

ion formed   atom  deprotonation enthalpy (kJ/mol)
[C-]#CCCCSC  C     1571

**C=CCOC(=O)NCC(N)=O**

ion formed              atom  deprotonation enthalpy (kJ/mol)
C=CCOC(=O)[N-]CC(N)=O   N     1455
C=CCOC(=O)NCC([NH-])=O  N     1458
C=CCOC(=O)N[CH-]C(N)=O  C     1523

**COC(=O)COC(=O)c1cccc([N+](=O)[O-])c1**

ion formed                                atom  deprotonation enthalpy (kJ/mol)
COC(=O)[CH-]OC(=O)c1cccc([N+](=O)[O-])c1  C     1494